## Bond lengths and angles (calculated, isolated molecules, atoms numbered as in the SMILES, hydrogens last)

### COC[C@H](C)Cc1ccccc1

bond,length (Å)
C1-O2,1.407
O2-C3,1.413
C3-C4,1.518
C4-C5,1.523
C4-C6,1.536
C6-C7,1.503
C7:C8,1.395
C8:C9,1.391
C9:C10,1.391
C10:C11,1.391
C11:C12,1.391
C12:C7,1.395

angle,value (degrees)
C1-O2-C3,111.3
O2-C3-C4,109.2
C3-C4-C5,111.3
C3-C4-C6,111.6
C5-C4-C6,110.5
C4-C6-C7,113.2
C6-C7-C8,120.9
C6-C7-C12,120.6
C8-C7-C12,118.5
C7-C8-C9,120.8
C8-C9-C10,120.2
C9-C10-C11,119.6
C10-C11-C12,120.1
C11-C12-C7,120.9

### COC[C@H](C)NC(C)=O

bond,length (Å)
C1-O2,1.409
O2-C3,1.413
C3-C4,1.514
C4-C5,1.522
C4-N6,1.451
N6-C7,1.357
C7-C8,1.509
C7=O9,1.220

angle,value (degrees)
C1-O2-C3,111.6
O2-C3-C4,108.4
C3-C4-C5,112.5
C3-C4-N6,108.1
C5-C4-N6,111.7
C4-N6-C7,121.6
N6-C7-C8,115.6
N6-C7-O9,122.4
C8-C7-O9,122.0

### COC[C@H](C)OC

bond,length (Å)
C1-O2,1.408
O2-C3,1.409
C3-C4,1.514
C4-C5,1.516
C4-O6,1.418
O6-C7,1.409

angle,value (degrees)
C1-O2-C3,111.3
O2-C3-C4,108.7
C3-C4-C5,111.9
C3-C4-O6,104.8
C5-C4-O6,112.4
C4-O6-C7,113.4

### COC[C@H](C)S

bond,length (Å)
C1-O2,1.409
O2-C3,1.408
C3-C4,1.511
C4-C5,1.520
C4-S6,1.819

angle,value (degrees)
C1-O2-C3,111.5
O2-C3-C4,109.3
C3-C4-C5,110.8
C3-C4-S6,111.4
C5-C4-S6,107.8

### COO[C@H](C)CS(C)(=O)=O

bond,length (Å)
C1-O2,1.418
O2-O3,1.449
O3-C4,1.427
C4-C5,1.514
C4-C6,1.516
C6-S7,1.786
S7-C8,1.764
S7=O9,1.434
S7=O10,1.436

angle,value (degrees)
C1-O2-O3,105.4
O2-O3-C4,106.4
O3-C4-C5,111.3
O3-C4-C6,105.1
C5-C4-C6,112.0
C4-C6-S7,114.4
C6-S7-C8,105.3
C6-S7-O9,106.8
C6-S7-O10,107.9
C8-S7-O9,107.7
C8-S7-O10,108.3
O9-S7-O10,120.0